Conformers, calculated (gas phase, atoms numbered as in the SMILES, hydrogens last, ±0.4 kJ/mol):

**CS[C@@H]1CC[C@](NO)(P(C)C)C1**

conformer: shape | energy above the lowest (kJ/mol)
1: C1-S2-C3-C4 -66°; C5-C6-N7-O8 55°; C6-N7-O8-H22 126°; C5-C6-P9-C10 -60° | 0.00
2: C1-S2-C3-C4 -176°; C5-C6-N7-O8 56°; C6-N7-O8-H22 127°; C5-C6-P9-C10 -178° | 2.22
3: C1-S2-C3-C4 61°; C5-C6-N7-O8 55°; C6-N7-O8-H22 126°; C5-C6-P9-C10 -60° | 2.85
4: C1-S2-C3-C4 -68°; C5-C6-N7-O8 69°; C6-N7-O8-H22 -128°; C5-C6-P9-C10 -48° | 3.28
5: C1-S2-C3-C4 -68°; C5-C6-N7-O8 70°; C6-N7-O8-H22 -127°; C5-C6-P9-C10 179° | 3.70

**O=C(NC(=O)n1nnnc1C(=O)CO)Nc1cnns1**

1: O1-C2-N3-C4 -178°; C2-N3-C4-O5 -1°; N3-C4-N6-N7 -20°; N9-C10-C11-O12 136°; C10-C11-C13-O14 175°; hydrogen bond O14-H···O12 2.10 Å; hydrogen bond N15-H···O5 1.90 Å | 0.00
2: O1-C2-N3-C4 -177°; C2-N3-C4-O5 -1°; N3-C4-N6-N7 -26°; N9-C10-C11-O12 149°; C10-C11-C13-O14 62°; hydrogen bond O14-H···N9 2.13 Å; hydrogen bond N15-H···O5 1.92 Å | 2.45
3: O1-C2-N3-C4 -180°; C2-N3-C4-O5 -1°; N3-C4-N6-N7 177°; N9-C10-C11-O12 -176°; C10-C11-C13-O14 179°; hydrogen bond N3-H···O12 1.73 Å; hydrogen bond O14-H···O12 2.07 Å; hydrogen bond N15-H···O5 1.87 Å | 4.42
4: O1-C2-N3-C4 -179°; C2-N3-C4-O5 -1°; N3-C4-N6-N7 5°; N9-C10-C11-O12 68°; C10-C11-C13-O14 0°; hydrogen bond N15-H···O5 1.89 Å | 5.70
5: O1-C2-N3-C4 -179°; C2-N3-C4-O5 -2°; N3-C4-N6-N7 171°; N9-C10-C11-O12 -165°; C10-C11-C13-O14 50°; hydrogen bond N3-H···O12 1.73 Å; hydrogen bond O14-H···N9 2.18 Å; hydrogen bond N15-H···O5 1.88 Å | 7.19

**C[S@@](=O)[SiH2]OCc1ccc(Cl)cc1**

1: C1-S2-Si4-O5 -54°; S2-Si4-O5-C6 -68°; Si4-O5-C6-C7 125°; O5-C6-C7-C8 80° | 0.00
2: C1-S2-Si4-O5 -174°; S2-Si4-O5-C6 61°; Si4-O5-C6-C7 61°; O5-C6-C7-C8 78° | 0.91
3: C1-S2-Si4-O5 -175°; S2-Si4-O5-C6 61°; Si4-O5-C6-C7 -119°; O5-C6-C7-C8 97° | 3.57
4: C1-S2-Si4-O5 -176°; S2-Si4-O5-C6 58°; Si4-O5-C6-C7 -115°; O5-C6-C7-C8 102° | 3.67

**C#CCCC[C@@H](Br)c1ccc(OC)cc1**

1: C2-C3-C4-C5 54°; C3-C4-C5-C6 50°; C4-C5-C6-Br7 58°; C5-C6-C8-C9 -56°; C10-C11-O12-C13 -179° | 0.00
2: C2-C3-C4-C5 -53°; C3-C4-C5-C6 -55°; C4-C5-C6-Br7 -180°; C5-C6-C8-C9 129°; C10-C11-O12-C13 180° | 1.76
3: C2-C3-C4-C5 -63°; C3-C4-C5-C6 179°; C4-C5-C6-Br7 175°; C5-C6-C8-C9 131°; C10-C11-O12-C13 1° | 1.81
4: C2-C3-C4-C5 63°; C3-C4-C5-C6 -177°; C4-C5-C6-Br7 176°; C5-C6-C8-C9 -51°; C10-C11-O12-C13 -178° | 2.02
5: C2-C3-C4-C5 -180°; C3-C4-C5-C6 -180°; C4-C5-C6-Br7 175°; C5-C6-C8-C9 -54°; C10-C11-O12-C13 -179° | 2.93

**Cc1ccc(C2CCCCC2)cc1**

1: C4-C5-C6-C7 62°; C5 on C6 equatorial | 0.00
2: C4-C5-C6-C7 126° | 25.87
3: C4-C5-C6-C7 125° | 28.87

**COC(=O)CNC(=O)[C@@H](N)OC(C)=O**

1: C1-O2-C3-O4 0°; O2-C3-C5-N6 179°; C3-C5-N6-C7 173°; C5-N6-C7-O8 4°; N6-C7-C9-N10 26°; hydrogen bond N10-H···O14 2.26 Å | 0.00
2: C1-O2-C3-O4 0°; O2-C3-C5-N6 -174°; C3-C5-N6-C7 77°; C5-N6-C7-O8 14°; N6-C7-C9-N10 42° | 5.85
3: C1-O2-C3-O4 0°; O2-C3-C5-N6 178°; C3-C5-N6-C7 -180°; C5-N6-C7-O8 -2°; N6-C7-C9-N10 35° | 6.61
4: C1-O2-C3-O4 3°; O2-C3-C5-N6 8°; C3-C5-N6-C7 74°; C5-N6-C7-O8 8°; N6-C7-C9-N10 41° | 12.66
5: C1-O2-C3-O4 -1°; O2-C3-C5-N6 -7°; C3-C5-N6-C7 -168°; C5-N6-C7-O8 -1°; N6-C7-C9-N10 34° | 15.91